# Proton affinities (calculated, gas phase, 298.15 K, from a machine-learned potential, ±0.5 kcal/mol)

## CN(C)COCC1CC1

| ion formed | atom | proton affinity (kcal/mol) |
| --- | --- | --- |
| C[NH+](C)COCC1CC1 | N | 231.9 |

## COc1cncc(OC)c1

| ion formed | atom | proton affinity (kcal/mol) |
| --- | --- | --- |
| COc1c[nH+]cc(OC)c1 | N | 228.5 |
| COc1cncc([OH+]C)c1 | O | 183.7 |

## CSc1cc2cccc(OC(C)=O)c2[nH]1

| ion formed | atom | proton affinity (kcal/mol) |
| --- | --- | --- |
| CSc1cc2cccc(OC(C)=[OH+])c2[nH]1 | O | 202.8 |
| C[SH+]c1cc2cccc(OC(C)=O)c2[nH]1 | S | 201.6 |
| CSc1cc2cccc([OH+]C(C)=O)c2[nH]1 | O | 183.5 |